## Molecules in contact (computed, isolated molecules, best geometry found, against the relaxed molecules far apart, machine-learned potential, ±0.1 kcal/mol)

pair                                        binding energy (kcal/mol)  closest contact
C=C[C@@H](C)Cl with ethylene, C=C           2.8                        H···H 2.73 Å
SBCC1CC1 with fluoromethane, CF             3.5                        H···F 2.76 Å
C#C/C=C/CCl with furan, c1ccoc1             4.2                        H···O 2.61 Å
OC[C@@H](Br)CCl with chloroform, ClC(Cl)Cl  4.7                        O···H 2.19 Å
BCCO with benzene, c1ccccc1                 4.8                        O···H 2.65 Å
O/N=C/CCCl with hydrogen chloride, Cl       6.6                        N···H 1.85 Å
C=NC(=O)CF with methyl formate, COC=O       7.1                        O···H 2.43 Å
NCNC(N)=S with ethanol, CCO                 8.3                        H···O 1.91 Å

18
C=C[C@@H](C)Cl and C=C, binding energy 2.8 kcal/mol
C -0.173 -1.951 0.915
C -1.099 -1.331 0.187
C -0.789 -0.192 -0.723
C -1.165 -0.469 -2.164
Cl -1.704 1.263 -0.155
H 0.859 -1.628 0.897
H -0.424 -2.793 1.543
H -2.135 -1.651 0.216
H 0.258 0.084 -0.633
H -0.953 0.395 -2.790
H -2.225 -0.703 -2.242
H -0.591 -1.321 -2.527
C 1.829 2.130 0.743
C 1.554 1.299 1.747
H 1.037 2.574 0.156
H 2.846 2.389 0.487
H 2.340 0.856 2.342
H 0.534 1.047 2.000

20
SBCC1CC1 and CF, binding energy 3.5 kcal/mol
S 1.494 -0.518 -1.735
B 0.890 1.052 -1.122
C 0.412 1.165 0.363
C 0.195 -0.131 1.103
C 1.369 -0.830 1.729
C 0.323 -0.179 2.597
H 1.799 -0.120 -2.975
H 0.926 1.993 -1.847
H -0.491 1.782 0.391
H 1.174 1.757 0.889
H -0.561 -0.779 0.676
H 2.330 -0.343 1.650
H 1.404 -1.908 1.700
H 0.589 0.740 3.098
H -0.342 -0.824 3.152
C -2.324 -0.638 -1.946
F -1.893 0.659 -1.710
H -1.450 -1.275 -2.058
H -2.926 -0.961 -1.100
H -2.918 -0.643 -2.856

20
C#C/C=C/CCl and c1ccoc1, binding energy 4.2 kcal/mol
C -0.381 -3.392 1.629
C -0.620 -2.271 1.247
C -0.870 -0.939 0.807
C -1.938 -0.593 0.079
C -2.169 0.806 -0.360
Cl -2.143 0.915 -2.156
H -0.178 -4.379 1.961
H -0.139 -0.188 1.083
H -2.665 -1.339 -0.217
H -1.392 1.470 0.006
H -3.147 1.173 -0.061
C 1.487 0.702 -1.405
C 1.322 1.891 -0.623
C 1.872 1.624 0.587
O 2.368 0.359 0.619
C 2.124 -0.185 -0.604
H 1.158 0.533 -2.413
H 0.863 2.815 -0.927
H 1.999 2.200 1.485
H 2.448 -1.200 -0.737